## Calculated molecules in contact (gas phase, best geometry found, against the relaxed molecules far apart, ±0.004 eV)

| pair | interaction energy (eV) | closest contact |
| --- | --- | --- |
| N with CC(C)C | -0.058 | H···H 2.49 Å |
| CSC(=O)CCl with S | -0.185 | O···H 2.29 Å |
| CP(C)C1=CC1 with c1cc[nH]c1 | -0.219 | H···H 2.70 Å |
| C=CCC=C=O with OC=O | -0.244 | C···H 2.30 Å |
| FC(F)(F)C[SiH3] with c1cc[nH]c1 | -0.263 | H···N 2.57 Å |
| CCC(O)=C=O with CC#N | -0.341 | H···N 1.98 Å |